Bond strengths, computed (isolated molecules, 298.15 K, some bonds left out, from a machine-learned potential, ±0.02 eV):

CSCC=Cc1cccc(C#N)c1

bond	radicals formed	bond dissociation enthalpy (eV)
C-S	C[S] + [CH2]C=Cc1cccc(C#N)c1	2.393
C-S	methyl radical ([CH3]) + N#Cc1cccc(C=CC[S])c1	3.257
C-H	CS[CH]C=Cc1cccc(C#N)c1 + hydrogen atom ([H])	3.394
C-H	[CH2]SCC=Cc1cccc(C#N)c1 + hydrogen atom ([H])	4.085
C-C	[CH2]SC + [CH]=Cc1cccc(C#N)c1	4.104
C-H	CSCC=[C]c1cccc(C#N)c1 + hydrogen atom ([H])	4.537
C-H	CSC[C]=Cc1cccc(C#N)c1 + hydrogen atom ([H])	4.738
C-H	CSCC=Cc1[c]ccc(C#N)c1 + hydrogen atom ([H])	4.879
C-H	CSCC=Cc1c[c]cc(C#N)c1 + hydrogen atom ([H])	4.913
C-H	CSCC=Cc1[c]c(C#N)ccc1 + hydrogen atom ([H])	4.944
C-H	CSCC=Cc1cc[c]c(C#N)c1 + hydrogen atom ([H])	4.984
C-C	[CH]=CCSC + N#Cc1c[c]ccc1	5.106
C-C	CSCC=Cc1c[c]ccc1 + [C]#N	5.791

CCc1ccc2cccc(SC)c2c1

bond	radicals formed	bond dissociation enthalpy (eV)
C-S	CCc1ccc2cccc([S])c2c1 + methyl radical ([CH3])	2.813
C-C	methyl radical ([CH3]) + [CH2]c1ccc2cccc(SC)c2c1	3.325
C-H	C[CH]c1ccc2cccc(SC)c2c1 + hydrogen atom ([H])	3.737
C-S	CCc1ccc2ccc[c]c2c1 + C[S]	3.739
C-H	[CH2]Sc1cccc2ccc(CC)cc12 + hydrogen atom ([H])	4.088
C-H	[CH2]Cc1ccc2cccc(SC)c2c1 + hydrogen atom ([H])	4.406
C-C	ethyl radical ([CH2]C) + CSc1cccc2cc[c]cc12	4.449
C-H	CCc1[c]cc2cccc(SC)c2c1 + hydrogen atom ([H])	4.882
C-H	CCc1[c]c2c(SC)cccc2cc1 + hydrogen atom ([H])	4.883
C-H	CCc1ccc2c[c]cc(SC)c2c1 + hydrogen atom ([H])	4.889
C-H	CCc1c[c]c2cccc(SC)c2c1 + hydrogen atom ([H])	4.894
C-H	CCc1ccc2[c]ccc(SC)c2c1 + hydrogen atom ([H])	4.904
C-H	CCc1ccc2cc[c]c(SC)c2c1 + hydrogen atom ([H])	4.906

O=C(NCN(c1cccc(O)c1)C1CCSC1F)n1nccn1

bond	radicals formed	bond dissociation enthalpy (eV)
C-N	[CH2]NC(=O)n1nccn1 + Oc1cccc([N]C2CCSC2F)c1	2.916
C-N	O=C(NC[N]c1cccc(O)c1)n1nccn1 + FC1[CH]CCS1	3.092
O-H	[O]c1cccc(N(CNC(=O)n2nccn2)C2CCSC2F)c1 + hydrogen atom ([H])	3.895
C-H	O=C(NCN([C]1CCSC1F)c1cccc(O)c1)n1nccn1 + hydrogen atom ([H])	3.963
C-H	O=C(NCN(c1cccc(O)c1)C1C[CH]SC1F)n1nccn1 + hydrogen atom ([H])	4.052
C-H	O=C(N[CH]N(c1cccc(O)c1)C1CCSC1F)n1nccn1 + hydrogen atom ([H])	4.069
C-N	[NH]C(=O)n1nccn1 + [CH2]N(c1cccc(O)c1)C1CCSC1F	4.166
C-H	O=C(NCN(c1cccc(O)c1)C1[CH]CSC1F)n1nccn1 + hydrogen atom ([H])	4.254
C-N	O=C(NC[N]C1CCSC1F)n1nccn1 + Oc1c[c]ccc1	4.260
C-H	O=C(NCN(c1cccc(O)c1)C1CCS[C]1F)n1nccn1 + hydrogen atom ([H])	4.301
C-N	O=[C]n1nccn1 + [NH]CN(c1cccc(O)c1)C1CCSC1F	4.597
C-F	O=C(NCN(c1cccc(O)c1)C1[CH]SCC1)n1nccn1 + fluorine atom ([F])	4.650
C-H	O=C(NCN(c1[c]ccc(O)c1)C1CCSC1F)n1nccn1 + hydrogen atom ([H])	4.825
C-H	O=C(NCN(c1[c]c(O)ccc1)C1CCSC1F)n1nccn1 + hydrogen atom ([H])	4.841
N-H	O=C([N]CN(c1cccc(O)c1)C1CCSC1F)n1nccn1 + hydrogen atom ([H])	4.853
C-H	O=C(NCN(c1c[c]cc(O)c1)C1CCSC1F)n1nccn1 + hydrogen atom ([H])	4.878
C-O	O=C(NCN(c1c[c]ccc1)C1CCSC1F)n1nccn1 + hydroxyl radical ([OH])	4.902
C-H	O=C(NCN(c1cc[c]c(O)c1)C1CCSC1F)n1nccn1 + hydrogen atom ([H])	5.025
C-H	O=C(NCN(c1cccc(O)c1)C1CCSC1F)n1n[c]cn1 + hydrogen atom ([H])	5.174

CSc1nc(C(F)(F)F)co1

bond	radicals formed	bond dissociation enthalpy (eV)
C-S	methyl radical ([CH3]) + FC(F)(F)c1coc([S])n1	3.084
C-S	C[S] + FC(F)(F)c1co[c]n1	4.146
C-H	[CH2]Sc1nc(C(F)(F)F)co1 + hydrogen atom ([H])	4.191
C-C	CSc1n[c]co1 + F[C](F)F	5.001
C-F	CSc1nc([C](F)F)co1 + fluorine atom ([F])	5.244
C-H	CSc1nc(C(F)(F)F)[c]o1 + hydrogen atom ([H])	5.336

N#CC(O)C=CC(=O)O

bond	radicals formed	bond dissociation enthalpy (eV)
C-H	N#C[C](O)C=CC(=O)O + hydrogen atom ([H])	2.909
C-O	N#C[CH]C=CC(=O)O + hydroxyl radical ([OH])	3.102
C-C	[C]#N + O=C(O)C=C[CH]O	3.706
C-C	N#C[CH]O + [CH]=CC(=O)O	3.825
C-C	[CH]=CC(O)C#N + O=[C]O	4.514
O-H	N#CC([O])C=CC(=O)O + hydrogen atom ([H])	4.713
C-H	N#CC(O)[C]=CC(=O)O + hydrogen atom ([H])	4.733
C-O	N#CC(O)C=C[C]=O + hydroxyl radical ([OH])	4.749
O-H	N#CC(O)C=CC([O])=O + hydrogen atom ([H])	4.799
C-H	N#CC(O)C=[C]C(=O)O + hydrogen atom ([H])	4.840

Cc1ccc2c(C(C)C)c[nH]c2c1

bond	radicals formed	bond dissociation enthalpy (eV)
C-C	C[CH]c1c[nH]c2cc(C)ccc12 + methyl radical ([CH3])	3.285
C-H	C[C](C)c1c[nH]c2cc(C)ccc12 + hydrogen atom ([H])	3.757
C-H	[CH2]c1ccc2c(C(C)C)c[nH]c2c1 + hydrogen atom ([H])	3.840
N-H	Cc1ccc2c(c1)[N]C=C2C(C)C + hydrogen atom ([H])	3.868
C-H	[CH2]C(C)c1c[nH]c2cc(C)ccc12 + hydrogen atom ([H])	4.393
C-C	methyl radical ([CH3]) + CC(C)c1c[nH]c2c[c]ccc12	4.449
C-C	Cc1ccc2[c]c[nH]c2c1 + isopropyl radical (C[CH]C)	4.667
C-H	Cc1c[c]c2c(C(C)C)c[nH]c2c1 + hydrogen atom ([H])	4.854
C-H	Cc1[c]cc2c(C(C)C)c[nH]c2c1 + hydrogen atom ([H])	4.870
C-H	Cc1[c]c2[nH]cc(C(C)C)c2cc1 + hydrogen atom ([H])	4.911
C-H	Cc1ccc2c(C(C)C)[c][nH]c2c1 + hydrogen atom ([H])	5.167